**Computed heats of reaction (gas phase, 298.15 K, ±0.03 eV)**

| reaction | heat of reaction (eV) |
| --- | --- |
| NCC1CCC1C=O + methane, C → CC1CCC1C=O + methylamine, CN | 0.237 |
| NCC1CCC1C=O + chlorine, ClCl → NCC1CC(Cl)C1C=O + hydrogen chloride, Cl | -1.367 |
| NCC1CCC1CN + hydrogen, [H][H] → CC(CN)C(C)CN | -1.329 |
| NCC1CCC1CN + methane, C → CC1CCC1CN + methylamine, CN | 0.277 |
| NCC1CCC1[SiH3] + hydrogen, [H][H] → CCC(CN)C[SiH3] | -1.444 |
| NCC1CCC1[SiH3] + hydrogen, [H][H] → CCC([SiH3])CCN | -1.328 |
| (4-aminophenyl)cyclobutane, Nc1ccc(C2CCC2)cc1 + nitric acid, O[N+](=O)[O-] → Nc1ccc(C2CCC2)c([N+](=O)[O-])c1 + water, O | -1.278 |
| (4-aminophenyl)cyclobutane, Nc1ccc(C2CCC2)cc1 + hydrogen, [H][H] → CCCCc1ccc(N)cc1 | -1.485 |
| Nc1ccc(C2CCC2C(F)(F)F)cc1 + methane, C → CC1CCC1c1ccc(N)cc1 + fluoroform, FC(F)F | 0.420 |
| Nc1ccc(C2CCC2C(F)(F)F)cc1 + chlorine, ClCl → Nc1ccc(C2CCC2(Cl)C(F)(F)F)cc1 + hydrogen chloride, Cl | -1.172 |
| O=C(O)C1CCC1C1CC1 + methylamine, CN → CNC(=O)C1CCC1C1CC1 + water, O | -0.296 |
| O=C(O)C1CCC1C1CC1 + hydrogen, [H][H] → CC(C)C1CCC1C(=O)O | -1.656 |